Bonds broken and formed, calculated (isolated molecules, 298.15 K, bond dissociation enthalpies in kJ/mol, ±1.9 kJ/mol)

CC(=S)OCCl + chloromethane, CCl -> methane, C + CC(=S)OC(Cl)Cl; broken H-C in CC(=S)OCCl 410.4, C-Cl in chloromethane, CCl 349.7; formed H-C in methane, C 438.0, C-Cl in CC(=S)OC(Cl)Cl 327.1; ΔH 760.1 - 765.1 = -5.0 kJ/mol